Computed reaction energies (gas phase, 298.15 K, ±0.6 kcal/mol)

reaction	type	ΔH (kcal/mol)	ΔG (kcal/mol)	log10 K
OCNCC(F)(F)F = O=CNCC(F)(F)F + [H][H]	loss of hydrogen from the alcohol	2.2	-6.9	5.0
OCNCC(F)(F)F + C = CCNCO + FC(F)F	exchange of groups with methane	8.2	6.1	-4.5
N#Cc1cc(CO)on1 + ClCl = N#Cc1noc(CO)c1Cl + Cl	chlorination of the aromatic ring	-23.3	-22.6	16.6
N#Cc1cc(CO)on1 + O = NC(=O)c1cc(CO)on1	addition of water to the C≡N bond	-24.2	-12.9	9.4
C=C(C)CC(O)CO + ClCl = C=C(C)CC(O)C(O)Cl + Cl	chlorination of a saturated carbon	-34.0	-32.9	24.1
C=C(C)CC(O)CO + Cl = CC(CCl)CC(O)CO	addition of hydrogen chloride to the C=C bond	-11.1	-0.3	0.2